**Heats of reaction, computed (gas phase, 298.15 K, ±0.8 kcal/mol)**

reaction: type | heat of reaction (kcal/mol) | Gibbs energy of reaction (kcal/mol) | log10 K
C=COC(=O)CC1CCC1 + BrBr → O=C(CC1CCC1)OC(Br)CBr: addition of bromine to the C=C bond | -27.7 | -15.8 | 11.6
C=COC(=O)CC1CCC1 + Br → CC(Br)OC(=O)CC1CCC1: addition of hydrogen bromide to the C=C bond | -18.7 | -7.5 | 5.5
COC(=O)c1cc(Cl)cc(C=Nc2nnns2)n1 + O[N+](=O)[O-] → COC(=O)c1nc(C=Nc2nnns2)cc(Cl)c1[N+](=O)[O-] + O: nitration of the aromatic ring with nitric acid | -16.7 | -15.0 | 11.0
COC(=O)c1cc(Cl)cc(C=Nc2nnns2)n1 + [H][H] → COC(=O)c1cc(Cl)cc(CNc2nnns2)n1: hydrogenation of the C=N bond | -28.2 | -19.5 | 14.3